## Computed isomers of C6H9N3O (gas phase, 298.15 K, ±0.5 kcal/mol)

isomer,ΔH relative to the lowest isomer listed (kcal/mol)
NCCOc1ccnnc1,0.0
N[C@H](/C=N/O)c1cc[nH]c1,6.9